Enthalpies of homolysis of CC(=O)c1cc(C(=O)O)[nH]n1, computed (gas phase, 298.15 K, from a machine-learned potential, ±2 kJ/mol)

bond,radicals formed,enthalpy of homolysis (kJ/mol)
C-C,[CH3] + O=[C]c1cc(C(=O)O)[nH]n1,368
C-C,C[C]=O + O=C(O)c1c[c]n[nH]1,436
C-C,CC(=O)c1c[c][nH]n1 + O=[C]O,476
C-O,CC(=O)c1cc([C]=O)[nH]n1 + [OH],464
C-H,[CH2]C(=O)c1cc(C(=O)O)[nH]n1 + [H],401
C-H,CC(=O)c1[c]c(C(=O)O)[nH]n1 + [H],515
O-H,CC(=O)c1cc(C([O])=O)[nH]n1 + [H],471
N-H,CC(=O)C1=N[N]C(C(=O)O)=C1 + [H],478